Bonds broken and formed (computed, isolated molecules, 298.15 K, bond dissociation enthalpies in kJ/mol, machine-learned potential, ±2 kJ/mol)

N=C(O)CC1CC1 + bromine (BrBr) → bromocyclopropane (BrC1CC1) + N=C(O)CBr; broken C-C in N=C(O)CC1CC1 388.8, Br-Br in bromine (BrBr) 192.5; formed C-Br in bromocyclopropane (BrC1CC1) 324.3, C-Br in N=C(O)CBr 260.5; ΔH 581.3 - 584.8 = -3.5 kJ/mol